Calculated enthalpies of isomers (gas phase, 298.15 K)

C10H11NO2 (±2 kJ/mol)

isomer,relative enthalpy (kJ/mol)
NC(=O)C/C=C\Oc1ccccc1,0
CC(=O)N/C=C/C=C/c1ccco1,57
N#CC/C=C/C=C/C=C/CC(=O)O,71
CC(=O)O/C=C/C=C/C=C/CC#N,102
COC(=O)/C=C/C=C/C=C/CC#N,103
CC(=O)C/N=C/C=C/c1ccco1,123
CO/N=C/C=C\Oc1ccccc1,244
O=[N+]([O-])C/C=C/Cc1ccccc1,274

C13H18F2N4O4 (±1.4 kJ/mol)

isomer,relative enthalpy (kJ/mol)
CO[C@]1([C@@H](C)c2ncc(C(=O)O)nn2)[C@@H](O)CCN1CC(F)F,0
CO[C@]1([C@H](C)c2ncc(C(=O)O)nn2)[C@@H](O)CCN1CC(F)F,1
CO[C@]1([C@@H](C)c2ncc(C(=O)O)nn2)[C@H](O)CCN1CC(F)F,6
CO[C@]1([C@H](C)c2ncc(C(=O)O)nn2)[C@H](O)CCN1CC(F)F,10

C7H9NO3 (±2 kJ/mol)

isomer,relative enthalpy (kJ/mol)
C=C[C@H]1CC(=O)N(C(=O)O)C1,0
CC(=O)[C@H]1CC(=O)N(C=O)C1,21
C=CN1C[C@H](C(=O)O)CC1=O,24
CC(=O)N1C[C@H](C=O)CC1=O,26
C=C[C@H]1C[C@H](C(N)=O)C(=O)O1,36
C=C[C@H]1C[C@H](C(N)=O)OC1=O,44
COC(=O)CCC(=O)CC#N,81
C=C(C)C(=O)CC(=O)C(N)=O,84
N#CCC(=O)CCC(=O)CO,120
N#CCC(=O)CC(=O)CCO,123
COCC(=O)CC(=O)CC#N,182
COCC(=O)CCC(=O)C#N,204

C12H18N4OSi (±3 kJ/mol)

isomer,relative enthalpy (kJ/mol)
C#CN(C(=O)c1nnccc1N(C)C)[Si](C)(C)C,0
C[Si](C)(C)c1nnccc1NCCc1ccon1,3